Conformers (computed, gas phase, atoms numbered as in the SMILES, hydrogens last, ±0.4 kJ/mol)

CCO[C@H]1SCC[C@](/C=C\c2ccsc2)(/N=N/c2cccnn2)S1:

{"conformer": "1", "shape": "C1-C2-O3-C4 177°; C2-O3-C4-S5 71°; C7-C8-C9-C10 -147°; C9-C10-C11-C12 139°; C7-C8-N16-N17 -112°; O3 on C4 axial; C9 on C8 axial; N16 on C8 equatorial", "relative_energy_kj_per_mol": 0.0}
{"conformer": "2", "shape": "C1-C2-O3-C4 -80°; C2-O3-C4-S5 149°; C7-C8-C9-C10 -103°; C9-C10-C11-C12 48°; C7-C8-N16-N17 -20°; O3 on C4 equatorial; C9 on C8 equatorial; N16 on C8 axial", "relative_energy_kj_per_mol": 8.6}
{"conformer": "3", "shape": "C1-C2-O3-C4 179°; C2-O3-C4-S5 70°; C7-C8-C9-C10 -45°; C9-C10-C11-C12 -37°; C7-C8-N16-N17 -125°; O3 on C4 axial; C9 on C8 axial; N16 on C8 equatorial", "relative_energy_kj_per_mol": 8.8}
{"conformer": "4", "shape": "C1-C2-O3-C4 -179°; C2-O3-C4-S5 72°; C7-C8-C9-C10 -150°; C9-C10-C11-C12 -30°; C7-C8-N16-N17 77°; O3 on C4 axial; C9 on C8 axial; N16 on C8 equatorial", "relative_energy_kj_per_mol": 14.3}
{"conformer": "5", "shape": "C1-C2-O3-C4 -57°; C2-O3-C4-S5 170°; C7-C8-C9-C10 -165°; C9-C10-C11-C12 -20°; C7-C8-N16-N17 107°; O3 on C4 equatorial; C9 on C8 equatorial; N16 on C8 axial", "relative_energy_kj_per_mol": 17.5}

CCO[C@H]1SCC[C@H]1S(=O)(=O)Nc1cccc(O[C@@H](C)B(O)O)c1:

{"conformer": "1", "shape": "C1-C2-O3-C4 73°; C2-O3-C4-S5 70°; C7-C8-S9-O10 -61°; C8-S9-N12-C13 -69°; S9-N12-C13-C14 129°; hydrogen bond N12-H···O3 2.23 Å", "relative_energy_kj_per_mol": 0.0}
{"conformer": "2", "shape": "C1-C2-O3-C4 75°; C2-O3-C4-S5 72°; C7-C8-S9-O10 -62°; C8-S9-N12-C13 -71°; S9-N12-C13-C14 -52°; hydrogen bond N12-H···O3 2.22 Å", "relative_energy_kj_per_mol": 0.4}
{"conformer": "3", "shape": "C1-C2-O3-C4 -179°; C2-O3-C4-S5 72°; C7-C8-S9-O10 169°; C8-S9-N12-C13 -70°; S9-N12-C13-C14 -53°; hydrogen bond N12-H···O3 2.23 Å", "relative_energy_kj_per_mol": 7.0}
{"conformer": "4", "shape": "C1-C2-O3-C4 178°; C2-O3-C4-S5 75°; C7-C8-S9-O10 170°; C8-S9-N12-C13 -51°; S9-N12-C13-C14 -47°", "relative_energy_kj_per_mol": 8.0}
{"conformer": "5", "shape": "C1-C2-O3-C4 178°; C2-O3-C4-S5 75°; C7-C8-S9-O10 34°; C8-S9-N12-C13 -46°; S9-N12-C13-C14 123°", "relative_energy_kj_per_mol": 8.1}